**Conformers of C#Cc1nc2c(n1[C@@H](C)[C@@]13CCNC[C@@H]1CCNC3)CCC2 (computed, gas phase, atoms numbered as in the SMILES, hydrogens last, ±0.004 eV)**

conformer	shape	energy above the lowest (eV)
1	C6-N7-C8-C9 136°; N7-C8-C10-C11 69°; C8 on C10 axial; C19 on C10 equatorial; C16 on C15 axial; C8 on C10 equatorial; C11 on C10 axial; C14 on C15 equatorial	0.000
2	C6-N7-C8-C9 -43°; N7-C8-C10-C11 -58°; C8 on C10 axial; C19 on C10 equatorial; C16 on C15 axial; C8 on C10 equatorial; C11 on C10 axial; C14 on C15 equatorial	0.048
3	C6-N7-C8-C9 132°; N7-C8-C10-C11 65°; C8 on C10 axial; C19 on C10 equatorial; C16 on C15 axial; C8 on C10 equatorial; C11 on C10 axial; C14 on C15 equatorial	0.053
4	C6-N7-C8-C9 120°; N7-C8-C10-C11 31°; C8 on C10 axial; C19 on C10 equatorial; C16 on C15 axial; C8 on C10 equatorial; C11 on C10 axial; C14 on C15 equatorial	0.076
5	C6-N7-C8-C9 -47°; N7-C8-C10-C11 65°	0.099